Geometry of C=C(C)C1=C[C@H]1S(C)(=O)=O, C7H10O2S, calculated (gas phase, Å, at the energy minimum)

Rotational constants (GHz): 2.419, 0.749, 0.668

20
C=C(C)C1=C[C@H]1S(C)(=O)=O C7H10O2S
C 1.5558 0.8060 0.7822
H 1.1735 1.4020 2.7995
C -2.7071 -1.2798 -1.6056
H 2.7148 2.2505 -0.2259
H -2.2738 -2.0809 -2.1983
C -0.2481 -1.1389 1.0636
C -0.1958 -0.9761 -0.4220
H 1.5932 1.2187 -1.2862
H -3.1070 -1.6496 -0.6659
C 0.5713 -0.2331 0.6230
C 1.9842 1.4582 -0.3069
H 2.4558 0.2113 2.6337
H 2.7558 1.8955 2.1812
S -1.4616 -0.0715 -1.2688
H -3.4798 -0.7674 -2.1739
H -0.7044 -1.6930 1.8602
C 2.0162 1.0986 2.1782
O -2.0113 0.8903 -0.3571
H 0.2876 -1.6940 -1.0806
O -0.9194 0.3530 -2.5304